**Geometry and vibrations, calculated (gas phase, Å, at the energy minimum)**

**CC(=O)c1ccc2nc(C(F)(F)F)[nH]c2c1, C10H7F3N2O**

Harmonic vibrations (cm^-1): 9, 45, 68, 111, 126, 178, 199, 245, 258, 282, 344, 385, 392, 442, 449, 498, 516, 546, 562, 582, 601, 630, 654, 735, 748, 752, 776, 837, 841, 911, 933, 974, 980, 992, 1047, 1073, 1141, 1158, 1210, 1227, 1232, 1248, 1299, 1310, 1337, 1380, 1397, 1468, 1478, 1483, 1488, 1536, 1594, 1627, 1674, 1744, 3048, 3120, 3168, 3205, 3210, 3221, 3670
Zero-point energy: 4.364 eV
Entropy at 298.15 K (vibrations below 60 cm^-1 counted as 60): 481.3 J/(mol K)
Rotational constants (GHz): 1.698, 0.232, 0.212

23
C10H7F3N2O
H -0.936 1.556 -3.896
O -1.070 -1.455 -3.219
F 0.981 -0.670 4.929
C 1.158 -0.458 2.601
N 0.829 0.773 2.338
F 2.011 -2.226 3.847
C -0.664 1.394 -1.002
C -0.204 1.734 0.256
C -0.115 -0.961 -0.686
H -2.541 1.255 -3.243
C -0.623 0.064 -1.475
C 0.344 -0.610 0.574
C -1.121 -0.303 -2.837
H -0.235 2.751 0.618
H -0.095 -1.970 -1.072
H 1.089 -2.330 1.620
C 0.309 0.712 1.056
H -1.983 0.341 -4.663
C -1.682 0.782 -3.719
C 1.778 -0.905 3.893
F 2.935 -0.296 4.119
N 0.900 -1.345 1.599
H -1.066 2.168 -1.638

**FC(F)[C@@H]1C=CCC[C@@H]1c1ccccc1, C13H14F2**

Harmonic vibrations (cm^-1): 34, 58, 77, 98, 132, 186, 207, 253, 283, 294, 392, 396, 410, 455, 513, 532, 592, 626, 633, 662, 712, 733, 770, 794, 804, 859, 863, 898, 932, 938, 988, 989, 999, 1006, 1019, 1036, 1049, 1057, 1080, 1095, 1109, 1128, 1162, 1173, 1191, 1204, 1214, 1242, 1261, 1301, 1314, 1328, 1345, 1359, 1370, 1380, 1405, 1412, 1418, 1436, 1484, 1488, 1504, 1534, 1631, 1653, 1707, 3012, 3015, 3026, 3053, 3068, 3108, 3114, 3160, 3162, 3182, 3186, 3191, 3199, 3208
Zero-point energy: 6.564 eV
Entropy at 298.15 K (vibrations below 60 cm^-1 counted as 60): 469.2 J/(mol K)
Rotational constants (GHz): 0.985, 0.436, 0.376

29
C13H14F2
H 3.296 -2.346 0.794
C -1.319 0.586 0.546
H 0.174 -0.639 -2.342
H -2.309 -0.781 -2.974
C 3.619 -0.285 1.295
H -0.852 -1.497 -1.200
H 1.117 -1.948 -0.269
C 2.900 -1.341 0.750
C -1.891 -0.003 -2.334
H -0.159 1.448 -0.995
H -3.493 1.000 0.586
C 1.667 -1.114 0.145
F -2.226 -0.267 2.542
C -2.934 0.453 -1.357
C -0.220 0.457 -0.532
H -1.119 1.499 1.117
H 1.472 2.233 0.569
C -0.642 -0.518 -1.629
H 3.654 1.834 1.644
C 3.100 1.004 1.230
H -0.315 -0.589 2.097
H -3.941 0.590 -1.730
C 1.134 0.173 0.075
H -1.631 0.828 -2.998
C 1.869 1.226 0.624
C -1.277 -0.510 1.594
C -2.687 0.697 -0.069
F -1.563 -1.728 1.059
H 4.577 -0.462 1.763

**FC(F)[C@@H]1C=CCC[C@H]1c1ccccc1, C13H14F2**

Harmonic vibrations (cm^-1): 38, 52, 71, 92, 123, 176, 223, 243, 264, 300, 371, 410, 412, 454, 522, 542, 566, 606, 628, 665, 714, 732, 763, 773, 829, 860, 871, 902, 932, 943, 988, 990, 995, 1007, 1019, 1040, 1050, 1059, 1083, 1100, 1113, 1126, 1173, 1174, 1196, 1201, 1216, 1237, 1250, 1288, 1309, 1329, 1344, 1357, 1374, 1380, 1399, 1408, 1421, 1436, 1483, 1489, 1497, 1533, 1632, 1653, 1706, 3015, 3019, 3028, 3040, 3068, 3089, 3105, 3163, 3170, 3172, 3187, 3188, 3196, 3208
Zero-point energy: 6.557 eV
Entropy at 298.15 K (vibrations below 60 cm^-1 counted as 60): 472.4 J/(mol K)
Rotational constants (GHz): 0.895, 0.438, 0.352

29
C13H14F2
H -2.190 -2.662 -0.219
H -1.485 -3.146 -1.741
F -1.791 2.829 -1.165
F -2.425 1.699 0.596
H -0.183 0.907 -1.633
H 0.020 0.180 2.677
H 0.381 -1.635 -1.488
C -0.988 0.622 -0.946
H 1.979 0.092 -1.127
C -2.142 0.064 -1.734
C -2.432 -1.237 -1.781
C -0.437 -0.394 0.066
C -1.626 -2.289 -1.080
C -0.277 -1.750 -0.624
C 2.087 0.760 2.671
C 3.227 0.955 1.901
H -3.293 -1.561 -2.353
C -1.379 1.907 -0.251
C 0.907 0.326 2.073
H 4.062 0.860 -0.076
H -1.185 -0.507 0.856
H -0.566 2.347 0.326
C 0.847 0.079 0.703
H 4.145 1.291 2.361
H 2.113 0.947 3.735
H -2.753 0.774 -2.274
C 1.999 0.279 -0.061
C 3.179 0.712 0.531
H 0.207 -2.451 0.057

**C=C[C@@H](OC/C=C\c1ccco1)C(N)=O, C11H13NO3**

Harmonic vibrations (cm^-1): 18, 30, 36, 51, 70, 119, 136, 179, 210, 231, 262, 291, 324, 350, 380, 459, 498, 535, 577, 582, 604, 611, 665, 686, 736, 741, 752, 780, 830, 884, 900, 923, 941, 944, 961, 978, 996, 1007, 1027, 1033, 1068, 1086, 1104, 1109, 1159, 1185, 1241, 1243, 1287, 1311, 1314, 1322, 1365, 1388, 1402, 1429, 1433, 1442, 1513, 1532, 1601, 1602, 1692, 1702, 1767, 3019, 3075, 3140, 3155, 3159, 3177, 3188, 3248, 3259, 3270, 3292, 3607, 3752
Zero-point energy: 6.136 eV
Entropy at 298.15 K (vibrations below 60 cm^-1 counted as 60): 513.0 J/(mol K)
Rotational constants (GHz): 0.980, 0.361, 0.338

28
C11H13NO3
H 2.239 2.435 -0.078
O -0.302 1.014 -1.745
C -0.391 0.869 -3.092
O -0.573 -0.204 1.868
C -0.077 -1.207 1.005
H 1.146 -2.741 3.727
C 0.686 1.416 -3.707
C -1.156 -1.881 0.203
N 0.683 -2.070 3.144
O 1.207 -3.205 1.249
H 0.872 1.439 -4.765
H -1.267 0.360 -3.449
H -3.187 -2.153 -0.251
C 0.867 1.672 -1.489
C -0.706 1.066 1.220
H 1.145 1.988 1.939
H -2.808 -0.899 1.059
H 2.454 2.442 -2.761
H -0.801 -2.623 -0.500
C 1.509 1.938 -2.663
H 0.668 -0.784 0.321
H 0.226 -1.265 3.529
H -1.308 1.666 1.901
C 0.631 1.711 1.026
H -1.246 0.951 0.284
C 0.674 -2.267 1.811
C 1.268 1.957 -0.130
C -2.454 -1.627 0.343

**O=CN(Cc1ccc(F)cc1)Cc1cccs1, C13H12FNOS**

Harmonic vibrations (cm^-1): 15, 29, 38, 47, 56, 85, 151, 207, 237, 256, 322, 330, 350, 385, 409, 424, 430, 486, 499, 572, 579, 621, 644, 681, 710, 716, 724, 766, 781, 835, 841, 847, 866, 872, 898, 917, 960, 966, 987, 997, 1025, 1036, 1060, 1099, 1112, 1177, 1186, 1193, 1231, 1241, 1264, 1276, 1299, 1322, 1343, 1363, 1388, 1407, 1427, 1449, 1470, 1483, 1484, 1489, 1552, 1583, 1644, 1659, 1744, 2985, 3026, 3060, 3083, 3128, 3178, 3182, 3205, 3215, 3216, 3225, 3255
Zero-point energy: 6.094 eV
Entropy at 298.15 K (vibrations below 60 cm^-1 counted as 60): 522.5 J/(mol K)
Rotational constants (GHz): 0.685, 0.253, 0.196

29
C13H12FNOS
C -2.588 0.835 -1.255
C 1.744 -0.615 -0.682
H -0.227 1.448 0.647
H -2.108 -2.365 4.299
S -2.498 -0.917 2.377
H 0.356 -1.476 4.495
N -1.600 0.330 -0.473
C 1.965 1.064 -2.892
C 3.081 0.683 -2.165
H -0.165 0.864 -3.051
H -1.292 -1.185 -1.814
C -1.632 -1.630 3.672
C 0.723 0.586 -2.497
H -0.662 -1.501 -0.188
O -2.873 0.439 -2.368
C -0.760 -0.749 -0.971
H -1.932 1.784 0.947
C -0.077 -0.194 2.738
H 3.896 -0.418 -0.527
C -1.146 0.044 1.921
H 2.080 1.713 -3.747
F 4.286 1.139 -2.544
C -1.212 0.986 0.760
C 2.999 -0.148 -1.065
C -0.356 -1.154 3.751
H -3.130 1.657 -0.764
H 1.655 -1.265 0.179
H 0.874 0.303 2.613
C 0.601 -0.258 -1.392